**Conformers, computed (isolated molecules, atoms numbered as in the SMILES, hydrogens last, ±0.4 kJ/mol)**

OB(O)/C(=N\c1nn[nH]n1)C1CCCCC1:

conformer: shape | energy above the lowest (kJ/mol)
1: H17-O1-B2-O3 10°; O1-B2-O3-H18 -10°; O1-B2-C4-N5 76°; C4-N5-C6-N7 21°; B2-C4-C11-C12 43°; C4 on C11 equatorial | 0.0
2: H17-O1-B2-O3 -5°; O1-B2-O3-H18 5°; O1-B2-C4-N5 -66°; C4-N5-C6-N7 147°; B2-C4-C11-C12 79°; C4 on C11 equatorial | 8.2
3: H17-O1-B2-O3 -5°; O1-B2-O3-H18 5°; O1-B2-C4-N5 -66°; C4-N5-C6-N7 146°; B2-C4-C11-C12 -49°; C4 on C11 axial | 9.1

C[C@H](C#N)Oc1ccc(F)cc1C(N)=O:

1: C1-C2-O5-C6 -170°; C2-O5-C6-C7 -94°; C11-C12-C13-N14 -164°; C12-C13-N14-H23 169° | 0.0
2: C1-C2-O5-C6 -162°; C2-O5-C6-C7 -12°; C11-C12-C13-N14 -178°; C12-C13-N14-H23 4° | 0.7
3: C1-C2-O5-C6 -163°; C2-O5-C6-C7 -93°; C11-C12-C13-N14 -44°; C12-C13-N14-H23 -18° | 1.3
4: C1-C2-O5-C6 48°; C2-O5-C6-C7 77°; C11-C12-C13-N14 164°; C12-C13-N14-H23 -4° | 4.5
5: C1-C2-O5-C6 -67°; C2-O5-C6-C7 -69°; C11-C12-C13-N14 -164°; C12-C13-N14-H23 0° | 5.0

COC[C@H](C)OC(=O)COC(F)(F)F:

1: C1-O2-C3-C4 175°; O2-C3-C4-C5 53°; C3-C4-O6-C7 -78°; C4-O6-C7-O8 -1°; O6-C7-C9-O10 -173° | 0.0
2: C1-O2-C3-C4 -180°; O2-C3-C4-C5 -65°; C3-C4-O6-C7 -157°; C4-O6-C7-O8 3°; O6-C7-C9-O10 16° | 0.5
3: C1-O2-C3-C4 -177°; O2-C3-C4-C5 -172°; C3-C4-O6-C7 -150°; C4-O6-C7-O8 0°; O6-C7-C9-O10 22° | 2.4
4: C1-O2-C3-C4 -179°; O2-C3-C4-C5 -63°; C3-C4-O6-C7 -155°; C4-O6-C7-O8 1°; O6-C7-C9-O10 11° | 2.7
5: C1-O2-C3-C4 83°; O2-C3-C4-C5 47°; C3-C4-O6-C7 -79°; C4-O6-C7-O8 0°; O6-C7-C9-O10 -168° | 3.9